# Bond lengths and angles, computed (gas phase, atoms numbered as in the SMILES, hydrogens last)

## OB(O)/C=C/C=C/C=C\F

bond: length (Å)
O1-B2: 1.370
B2-O3: 1.362
B2-C4: 1.553
C4=C5: 1.348
C5-C6: 1.445
C6=C7: 1.348
C7-C8: 1.445
C8=C9: 1.333
C9-F10: 1.342
O1-H11: 0.956
O3-H12: 0.959
C4-H13: 1.088
C5-H14: 1.086
C6-H15: 1.086
C7-H16: 1.083
C8-H17: 1.081
C9-H18: 1.078

angle: value (degrees)
O1-B2-O3: 117.6
O1-B2-C4: 123.2
O3-B2-C4: 119.1
B2-C4-C5: 122.2
C4-C5-C6: 124.5
C5-C6-C7: 123.1
C6-C7-C8: 123.2
C7-C8-C9: 124.5
C8-C9-F10: 121.5

## OB(O)/C=C/C=C\C=C/F

bond: length (Å)
O1-B2: 1.363
B2-O3: 1.369
B2-C4: 1.553
C4=C5: 1.348
C5-C6: 1.447
C6=C7: 1.351
C7-C8: 1.448
C8=C9: 1.333
C9-F10: 1.342
O1-H11: 0.959
O3-H12: 0.956
C4-H13: 1.088
C5-H14: 1.084
C6-H15: 1.084
C7-H16: 1.081
C8-H17: 1.080
C9-H18: 1.078

angle: value (degrees)
O1-B2-O3: 117.7
O1-B2-C4: 119.1
O3-B2-C4: 123.2
B2-C4-C5: 122.3
C4-C5-C6: 123.6
C5-C6-C7: 126.0
C6-C7-C8: 125.6
C7-C8-C9: 123.6
C8-C9-F10: 121.7

## OB(O)/C=C/C=C/C=C\S

bond: length (Å)
O1-B2: 1.363
B2-O3: 1.370
B2-C4: 1.552
C4=C5: 1.349
C5-C6: 1.444
C6=C7: 1.350
C7-C8: 1.442
C8=C9: 1.345
C9-S10: 1.754
O1-H11: 0.959
O3-H12: 0.956
C4-H13: 1.088
C5-H14: 1.086
C6-H15: 1.086
C7-H16: 1.086
C8-H17: 1.083
C9-H18: 1.080
S10-H19: 1.334

angle: value (degrees)
O1-B2-O3: 117.6
O1-B2-C4: 119.2
O3-B2-C4: 123.3
B2-C4-C5: 122.2
C4-C5-C6: 124.6
C5-C6-C7: 123.2
C6-C7-C8: 123.6
C7-C8-C9: 125.0
C8-C9-S10: 123.4

## OB(O)/C=C/C=C/C=C/c1cccs1

bond: length (Å)
O1-B2: 1.370
B2-O3: 1.363
B2-C4: 1.552
C4=C5: 1.349
C5-C6: 1.443
C6=C7: 1.351
C7-C8: 1.440
C8=C9: 1.349
C9-C10: 1.445
C10:C11: 1.375
C11:C12: 1.419
C12:C13: 1.366
C13:S14: 1.713
S14:C10: 1.727
O1-H15: 0.956
O3-H16: 0.959
C4-H17: 1.088
C5-H18: 1.086
C6-H19: 1.086
C7-H20: 1.086
C8-H21: 1.086
C9-H22: 1.085
C11-H23: 1.080
C12-H24: 1.079
C13-H25: 1.077

angle: value (degrees)
O1-B2-O3: 117.6
O1-B2-C4: 123.1
O3-B2-C4: 119.3
B2-C4-C5: 122.4
C4-C5-C6: 124.4
C5-C6-C7: 123.4
C6-C7-C8: 123.6
C7-C8-C9: 123.5
C8-C9-C10: 125.8
C9-C10-C11: 126.7
C9-C10-S14: 122.9
C11-C10-S14: 110.4
C10-C11-C12: 113.3
C11-C12-C13: 112.3

## OB(O)/C=C/C=C\C=C/c1cccs1

bond: length (Å)
O1-B2: 1.363
B2-O3: 1.370
B2-C4: 1.553
C4=C5: 1.349
C5-C6: 1.446
C6=C7: 1.354
C7-C8: 1.444
C8=C9: 1.352
C9-C10: 1.450
C10:C11: 1.378
C11:C12: 1.416
C12:C13: 1.366
C13:S14: 1.710
S14:C10: 1.728
O1-H15: 0.959
O3-H16: 0.957
C4-H17: 1.088
C5-H18: 1.083
C6-H19: 1.084
C7-H20: 1.082
C8-H21: 1.082
C9-H22: 1.084
C11-H23: 1.080
C12-H24: 1.078
C13-H25: 1.077

angle: value (degrees)
O1-B2-O3: 117.6
O1-B2-C4: 119.2
O3-B2-C4: 123.2
B2-C4-C5: 122.4
C4-C5-C6: 123.4
C5-C6-C7: 126.3
C6-C7-C8: 125.5
C7-C8-C9: 127.1
C8-C9-C10: 131.0
C9-C10-C11: 123.8
C9-C10-S14: 126.4
C11-C10-S14: 109.8
C10-C11-C12: 113.7
C11-C12-C13: 112.2

## OB(O)/C=C/C=C\C=C\c1cccs1

bond: length (Å)
O1-B2: 1.363
B2-O3: 1.370
B2-C4: 1.553
C4=C5: 1.349
C5-C6: 1.446
C6=C7: 1.354
C7-C8: 1.442
C8=C9: 1.349
C9-C10: 1.445
C10:C11: 1.375
C11:C12: 1.418
C12:C13: 1.366
C13:S14: 1.713
S14:C10: 1.726
O1-H15: 0.959
O3-H16: 0.956
C4-H17: 1.088
C5-H18: 1.084
C6-H19: 1.084
C7-H20: 1.084
C8-H21: 1.084
C9-H22: 1.085
C11-H23: 1.080
C12-H24: 1.079
C13-H25: 1.077

angle: value (degrees)
O1-B2-O3: 117.6
O1-B2-C4: 119.2
O3-B2-C4: 123.2
B2-C4-C5: 122.2
C4-C5-C6: 123.7
C5-C6-C7: 125.9
C6-C7-C8: 126.4
C7-C8-C9: 122.2
C8-C9-C10: 126.1
C9-C10-C11: 126.4
C9-C10-S14: 123.1
C11-C10-S14: 110.5
C10-C11-C12: 113.2
C11-C12-C13: 112.2